# Enthalpies of homolysis, calculated (isolated molecules, 298.15 K, ±0.02 eV)

## CC(=N)OCS(C)(=O)=O

bond	radicals formed	enthalpy of homolysis (eV)
C-C	[CH3] + CS(=O)(=O)CO[C]=N	4.230
C-O	C[C]=N + CS(=O)(=O)C[O]	4.270
C-O	CC(=N)[O] + [CH2]S(C)(=O)=O	3.426
C-S	[CH2]OC(C)=N + C[S](=O)=O	2.926
C-S	CC(=N)OC[S](=O)=O + [CH3]	3.045
C-H	[CH2]C(=N)OCS(C)(=O)=O + [H]	4.199
N-H	CC(=[N])OCS(C)(=O)=O + [H]	4.329
C-H	CC(=N)O[CH]S(C)(=O)=O + [H]	4.259
C-H	[CH2]S(=O)(=O)COC(C)=N + [H]	4.530

## COC(=O)C(N)(C#N)CS(C)(=O)=O

bond	radicals formed	enthalpy of homolysis (eV)
C-O	[CH3] + CS(=O)(=O)CC(N)(C#N)C([O])=O	3.970
C-O	C[O] + CS(=O)(=O)CC(N)([C]=O)C#N	4.412
C-C	CO[C]=O + CS(=O)(=O)C[C](N)C#N	2.981
C-N	COC(=O)[C](C#N)CS(C)(=O)=O + [NH2]	3.192
C-C	COC(=O)[C](N)CS(C)(=O)=O + [C]#N	3.897
C-C	COC(=O)[C](N)C#N + [CH2]S(C)(=O)=O	2.848
C-S	[CH2]C(N)(C#N)C(=O)OC + C[S](=O)=O	3.123
C-S	COC(=O)C(N)(C#N)C[S](=O)=O + [CH3]	3.146
C-H	[CH2]OC(=O)C(N)(C#N)CS(C)(=O)=O + [H]	4.398
N-H	COC(=O)C([NH])(C#N)CS(C)(=O)=O + [H]	4.542
C-H	COC(=O)C(N)(C#N)[CH]S(C)(=O)=O + [H]	4.450
C-H	[CH2]S(=O)(=O)CC(N)(C#N)C(=O)OC + [H]	4.536

## C[Si](C)(C)c1cncs1

bond	radicals formed	enthalpy of homolysis (eV)
C-Si	[CH3] + C[Si](C)c1cncs1	3.993
C-Si	C[Si](C)C + [c]1cncs1	4.952
C-H	[CH2][Si](C)(C)c1cncs1 + [H]	4.404
C-H	C[Si](C)(C)c1[c]ncs1 + [H]	4.926
C-H	C[Si](C)(C)c1cn[c]s1 + [H]	4.834

## C=Cc1cnc(N(C)C)cn1

bond	radicals formed	enthalpy of homolysis (eV)
C-C	[CH]=C + CN(C)c1cn[c]cn1	4.966
C-N	C=Cc1cn[c]cn1 + C[N]C	4.197
C-N	C=Cc1cnc([N]C)cn1 + [CH3]	3.103
C-H	[CH]=Cc1cnc(N(C)C)cn1 + [H]	4.841
C-H	C=[C]c1cnc(N(C)C)cn1 + [H]	4.574
C-H	C=Cc1[c]nc(N(C)C)cn1 + [H]	4.608
C-H	[CH2]N(C)c1cnc(C=C)cn1 + [H]	3.922
C-H	C=Cc1cnc(N(C)C)[c]n1 + [H]	4.478